Computed bond strengths of [N-]=[N+]=NCCC(N)=O (gas phase, 298.15 K, from a machine-learned potential, ±1.9 kJ/mol)

bond	radicals formed	bond dissociation enthalpy (kJ/mol)
C-N	[N]=[N+]=[N-] + [CH2]CC(N)=O	304.6
C-C	[CH2]N=[N+]=[N-] + [CH2]C(N)=O	329.2
C-C	[CH2]CN=[N+]=[N-] + N[C]=O	370.6
C-H	[N-]=[N+]=N[CH]CC(N)=O + [H] (hydrogen atom)	381.9
C-H	[N-]=[N+]=NC[CH]C(N)=O + [H] (hydrogen atom)	401.9
C-N	[N-]=[N+]=NCC[C]=O + [NH2] (amino radical)	418.0
N-H	[N-]=[N+]=NCCC([NH])=O + [H] (hydrogen atom)	471.1